Reaction enthalpies from bond strengths, calculated (isolated molecules, 298.15 K, bond dissociation enthalpies in kJ/mol, from a machine-learned potential, ±1.8 kJ/mol)

C=CC(=C)C=C + [H][H] -> C=CC=C + C=C; broken C-C in C=CC(=C)C=C 430.9, H-H in [H][H] 435.4; formed C-H in C=CC=C 424.1, C-H in C=C 462.1; ΔH 866.3 - 886.2 = -19.9 kJ/mol